**Calculated reaction enthalpies from bond strengths (isolated molecules, 298.15 K, bond dissociation enthalpies in kJ/mol, ±2 kJ/mol)**

C#CC1CC(C#C)C(=O)O1 + CCl (chloromethane) -> C#CC1CC(C)OC1=O + C#CCl (chloroacetylene); broken C-C in C#CC1CC(C#C)C(=O)O1 504, C-Cl in CCl (chloromethane) 350; formed C-C in C#CC1CC(C)OC1=O 379, C-Cl in C#CCl (chloroacetylene) 459; ΔH 854 - 838 = 16 kJ/mol